Computed heats of reaction (isolated molecules, 298.15 K, from a machine-learned potential, ±0.02 eV):

reaction	type	reaction enthalpy (eV)	ΔG (eV)	log10 K
CC(=C=O)CF + methane (C) = ethane (CC) + O=C=CCF	exchange of groups with methane	0.141	0.119	-2.0
CC(=C=O)CO = CC(=C=O)C=O + hydrogen ([H][H])	loss of hydrogen from the alcohol	0.436	0.067	-1.1